Electron affinities of radicals, computed (gas phase, 298.15 K, machine-learned potential, ±1.9 kJ/mol)

| radical | anion | electron affinity (kJ/mol) |
| --- | --- | --- |
| N#C[C](O)C=CC=O | N#C[C-](O)C=CC=O | 259 |
| N#CC(=O)C=CC[O] | N#CC(=O)C=CC[O-] | 279 |
| N#CC([O])C=CC=O | N#CC([O-])C=CC=O | 335 |